## Vibrations (computed, gas phase, harmonic)

### O=C1N[C@@H](c2ccc(F)cc2)[C@H]1c1cccs1, C13H10FNOS

Harmonic vibrations (cm^-1): 30, 36, 47, 56, 101, 128, 195, 201, 238, 303, 329, 396, 410, 425, 434, 492, 510, 529, 553, 575, 633, 642, 647, 710, 718, 737, 762, 806, 828, 830, 850, 855, 867, 897, 920, 928, 960, 967, 979, 1018, 1034, 1064, 1097, 1114, 1131, 1171, 1176, 1191, 1239, 1267, 1271, 1278, 1311, 1322, 1337, 1386, 1389, 1392, 1457, 1482, 1554, 1578, 1646, 1660, 1854, 3058, 3084, 3176, 3195, 3212, 3216, 3217, 3226, 3254, 3616
Zero-point energy: 126.1 kcal/mol
Entropy at 298.15 K (vibrations below 60 cm^-1 counted as 60): 501.4 J/(mol K)
Rotational constants (GHz): 0.615, 0.358, 0.278

### Fc1snnc1NCN[C@@H]1CNc2nccnc2C1, C10H12FN7S

Harmonic vibrations (cm^-1): 16, 27, 32, 62, 105, 111, 136, 195, 207, 254, 260, 297, 329, 346, 382, 406, 412, 438, 470, 476, 497, 522, 532, 541, 577, 612, 621, 674, 686, 700, 752, 765, 785, 826, 848, 852, 890, 909, 946, 961, 972, 1002, 1069, 1084, 1093, 1110, 1126, 1185, 1192, 1196, 1214, 1221, 1228, 1255, 1280, 1288, 1310, 1321, 1327, 1340, 1382, 1400, 1416, 1443, 1446, 1467, 1479, 1488, 1502, 1518, 1536, 1539, 1609, 1621, 1637, 2985, 3004, 3028, 3053, 3086, 3095, 3119, 3181, 3202, 3520, 3614, 3625
Zero-point energy: 149.1 kcal/mol
Entropy at 298.15 K (vibrations below 60 cm^-1 counted as 60): 538.2 J/(mol K)
Rotational constants (GHz): 0.774, 0.145, 0.140

### CS(=O)(=O)c1cccc(S(=O)(=O)NCC(N)=O)c1, C9H12N2O5S2

Harmonic vibrations (cm^-1): 28, 45, 57, 64, 101, 102, 116, 128, 202, 225, 229, 240, 251, 274, 320, 334, 337, 374, 392, 435, 453, 461, 481, 517, 522, 535, 541, 585, 596, 612, 662, 678, 698, 706, 775, 810, 824, 841, 903, 940, 962, 978, 980, 1010, 1013, 1016, 1102, 1113, 1118, 1138, 1144, 1184, 1185, 1215, 1239, 1306, 1318, 1337, 1356, 1368, 1391, 1422, 1445, 1459, 1461, 1475, 1490, 1502, 1624, 1632, 1643, 1764, 3060, 3067, 3127, 3166, 3176, 3200, 3209, 3210, 3219, 3510, 3568, 3690
Zero-point energy: 140.1 kcal/mol
Entropy at 298.15 K (vibrations below 60 cm^-1 counted as 60): 562.2 J/(mol K)
Rotational constants (GHz): 0.579, 0.266, 0.245

### CC(=O)NCNC(=O)OCCl, C5H9ClN2O3

Harmonic vibrations (cm^-1): 24, 33, 45, 63, 71, 99, 156, 189, 301, 335, 355, 413, 466, 497, 554, 577, 628, 680, 709, 746, 800, 850, 928, 1005, 1030, 1055, 1061, 1100, 1142, 1178, 1253, 1277, 1302, 1353, 1378, 1408, 1431, 1471, 1478, 1482, 1496, 1537, 1546, 1747, 1804, 3058, 3118, 3129, 3136, 3164, 3178, 3212, 3634, 3647
Zero-point energy: 97.7 kcal/mol
Entropy at 298.15 K (vibrations below 60 cm^-1 counted as 60): 471.2 J/(mol K)
Rotational constants (GHz): 1.480, 0.495, 0.428

### O=C(O)CCc1cccc(CCO)c1, C11H14O3

Harmonic vibrations (cm^-1): 19, 29, 40, 79, 94, 129, 167, 184, 257, 305, 318, 358, 400, 433, 452, 487, 506, 536, 565, 617, 652, 676, 720, 729, 802, 820, 867, 885, 908, 933, 960, 967, 1000, 1000, 1018, 1051, 1061, 1094, 1116, 1157, 1177, 1193, 1202, 1213, 1226, 1243, 1270, 1319, 1336, 1345, 1365, 1377, 1386, 1424, 1426, 1470, 1480, 1485, 1491, 1515, 1526, 1635, 1656, 1815, 3008, 3043, 3048, 3060, 3097, 3105, 3106, 3118, 3144, 3175, 3190, 3203, 3767, 3809
Zero-point energy: 147.0 kcal/mol
Entropy at 298.15 K (vibrations below 60 cm^-1 counted as 60): 489.2 J/(mol K)
Rotational constants (GHz): 1.087, 0.374, 0.344

### FCC=C=COc1ccccc1, C10H9FO

Harmonic vibrations (cm^-1): 12, 36, 67, 89, 105, 177, 269, 306, 409, 419, 462, 481, 505, 534, 623, 693, 711, 776, 787, 817, 845, 891, 929, 963, 983, 1004, 1020, 1042, 1045, 1057, 1090, 1121, 1168, 1172, 1186, 1250, 1264, 1316, 1338, 1344, 1399, 1464, 1488, 1513, 1529, 1642, 1644, 2028, 3059, 3124, 3145, 3185, 3193, 3203, 3208, 3214, 3217
Zero-point energy: 102.3 kcal/mol
Entropy at 298.15 K (vibrations below 60 cm^-1 counted as 60): 442.1 J/(mol K)
Rotational constants (GHz): 1.437, 0.537, 0.464